## Reaction energies, calculated (gas phase, 298.15 K, machine-learned potential, ±0.03 eV)

| reaction | heat of reaction (eV) | Gibbs energy of reaction (eV) |
| --- | --- | --- |
| C=CC=C(OC)C(=O)C(=C)C + [H][H] = C=CCC(OC)C(=O)C(=C)C | -0.908 | -0.501 |